Calculated positions (Å) and forces (eV/Å, ±0.009), distorted molecules. Atoms in the order of the SMILES, hydrogens last

## CC(C)/C=C\CC(N)=O

Energy above the relaxed shape: 5.812 eV

{"atoms": ["C", "C", "C", "C", "C", "C", "C", "N", "O", "H", "H", "H", "H", "H", "H", "H", "H", "H", "H", "H", "H", "H"],
 "positions": [[-0.049, 1.905, 1.616], [-0.106, 1.192, 0.571], [0.662, 1.922, -0.604], [0.835, 0.018, 0.631], [0.451, -1.361, 0.539], [-0.734, -1.856, 0.052], [-0.965, -2.306, -1.258], [-0.063, -1.549, -2.223], [-1.767, -3.002, -1.76], [-0.731, 2.802, 1.741], [-0.613, 1.366, 2.626], [0.886, 2.165, 2.261], [-1.085, 0.943, 0.143], [0.784, 1.537, -1.5], [1.678, 2.393, -0.197], [0.001, 2.948, -0.69], [1.9, 0.117, 1.06], [1.18, -2.212, 0.884], [-1.657, -1.253, 0.256], [-1.229, -2.674, 0.726], [-0.051, -1.793, -3.083], [0.617, -1.089, -1.844]],
 "forces": [[-2.187, 7.08, 16.357], [2.898, -6.802, -12.26], [-1.042, 7.25, 5.258], [-0.12, -5.494, 1.963], [5.916, 3.049, 1.957], [-7.097, -2.207, 3.867], [4.046, 2.977, -6.221], [-6.235, -2.37, 6.852], [-2.15, -2.029, 0.217], [1.01, -0.442, -1.051], [1.208, 0.557, -2.487], [-0.905, -0.448, -2.148], [0.194, -0.166, 0.522], [0.322, -2.325, -3.999], [-1.934, -1.388, -0.802], [1.552, -2.139, -0.413], [-1.854, 0.493, -0.743], [-0.874, 2.066, -0.912], [0.812, 0.742, -0.477], [1.537, 0.55, -0.854], [0.014, -2.111, -6.917], [4.887, 3.154, 2.291]]}

## C#Cc1cccc(C[S@](C)=O)c1

Energy above the relaxed shape: 8.799 eV

{"atoms": ["C", "C", "C", "C", "C", "C", "C", "C", "S", "C", "O", "C", "H", "H", "H", "H", "H", "H", "H", "H", "H", "H"],
 "positions": [[0.329, -4.044, -1.17], [0.498, -2.833, -1.05], [0.563, -1.714, -0.791], [1.192, -0.647, -1.645], [1.366, 0.659, -1.876], [1.137, 1.267, -0.567], [0.56, 0.526, 0.551], [0.214, 1.143, 1.825], [-1.287, 2.169, 1.644], [-2.252, 0.966, 1.123], [-0.865, 3.473, 0.613], [0.376, -0.915, 0.367], [-0.033, -5.223, -1.263], [1.437, -1.189, -2.852], [2.029, 1.267, -2.41], [1.3, 2.441, -0.4], [0.932, 1.91, 2.359], [-0.034, 0.509, 2.499], [-2.468, 0.069, 1.739], [-2.054, 0.631, 0.067], [-3.285, 1.508, 0.844], [-0.139, -1.441, 1.095]],
 "forces": [[-1.244, -3.391, -0.315], [-1.975, -21.056, -4.004], [3.835, 25.968, 4.093], [0.487, -6.749, -9.004], [-0.707, 1.567, 7.105], [-1.127, 2.612, 1.642], [2.148, -1.457, -3.59], [2.254, 6.301, -2.668], [4.217, 6.677, 0.775], [-5.93, -1.891, -5.18], [-1.653, -4.6, 2.344], [-0.947, 0.951, 0.222], [1.416, 4.093, 0.206], [-0.346, 0.852, 3.369], [0.431, -0.096, -2.008], [-0.375, -2.772, -0.301], [-0.899, -1.578, -1.571], [-1.628, -4.479, 4.515], [0.499, 0.966, 0.095], [0.492, -0.074, 0.956], [1.777, -1.161, 1.166], [-0.724, -0.682, 2.155]]}